## Bonds broken and formed (calculated, gas phase, 298.15 K, bond dissociation enthalpies in kJ/mol, ±2 kJ/mol)

C=CCC(=O)CC#N + water, O → N#CO + C=CCC(C)=O; broken C-C in C=CCC(=O)CC#N 472.9, O-H in water, O 496.4; formed C-O in N#CO 491.9, C-H in C=CCC(C)=O 402.3; ΔH 969.3 - 894.2 = 75.1 kJ/mol

C=CCC(=O)CNC(C)=O + hydrogen bromide, Br → C=CCBr + CC(=O)NCC=O; broken C-C in C=CCC(=O)CNC(C)=O 298.9, Br-H in hydrogen bromide, Br 364.7; formed C-Br in C=CCBr 234.9, C-H in CC(=O)NCC=O 382.5; ΔH 663.6 - 617.4 = 46.2 kJ/mol